Conformers of NC[C@@H]1[C@@H]2OCOC[C@H]2[C@@H]1S(=O)(=O)c1ccccc1 (calculated, gas phase, atoms numbered as in the SMILES, hydrogens last, ±0.1 kcal/mol)

conformer  shape                                                                                                                         energy above the lowest (kcal/mol)
1          H20-N1-C2-C3 58°; N1-C2-C3-C4 -72°; C9-C10-S11-O12 -39°; C10-S11-C14-C15 91°; C3 on C4 equatorial; C10 on C9 equatorial       0.00
2          H20-N1-C2-C3 47°; N1-C2-C3-C4 175°; C9-C10-S11-O12 -47°; C10-S11-C14-C15 89°; C3 on C4 equatorial; C10 on C9 equatorial       0.25
3          H20-N1-C2-C3 -81°; N1-C2-C3-C4 180°; C9-C10-S11-O12 -52°; C10-S11-C14-C15 86°; C3 on C4 equatorial; C10 on C9 equatorial      0.35
4          H20-N1-C2-C3 -172°; N1-C2-C3-C4 -73°; C9-C10-S11-O12 -161°; C10-S11-C14-C15 -106°; C3 on C4 equatorial; C10 on C9 equatorial  1.17
5          H20-N1-C2-C3 57°; N1-C2-C3-C4 -72°; C9-C10-S11-O12 -149°; C10-S11-C14-C15 80°; C3 on C4 equatorial; C10 on C9 equatorial      1.30